Bond lengths and angles (computed, gas phase, atoms numbered as in the SMILES, hydrogens last)

C1C[C@H]2COCSC[C@@H]2C1

{"bond": "C1-C2", "length_angstrom": 1.533}
{"bond": "C2-C3", "length_angstrom": 1.549}
{"bond": "C3-C4", "length_angstrom": 1.521}
{"bond": "C4-O5", "length_angstrom": 1.420}
{"bond": "O5-C6", "length_angstrom": 1.402}
{"bond": "C6-S7", "length_angstrom": 1.810}
{"bond": "S7-C8", "length_angstrom": 1.810}
{"bond": "C8-C9", "length_angstrom": 1.521}
{"bond": "C9-C10", "length_angstrom": 1.530}
{"bond": "C10-C1", "length_angstrom": 1.524}
{"bond": "C9-C3", "length_angstrom": 1.543}

{"angle": "C2-C1-C10", "value_degrees": 103.1}
{"angle": "C1-C2-C3", "value_degrees": 105.3}
{"angle": "C2-C3-C4", "value_degrees": 111.1}
{"angle": "C2-C3-C9", "value_degrees": 106.2}
{"angle": "C4-C3-C9", "value_degrees": 113.5}
{"angle": "C3-C4-O5", "value_degrees": 115.2}
{"angle": "C4-O5-C6", "value_degrees": 115.6}
{"angle": "O5-C6-S7", "value_degrees": 113.8}
{"angle": "C6-S7-C8", "value_degrees": 102.0}
{"angle": "S7-C8-C9", "value_degrees": 114.8}
{"angle": "C8-C9-C10", "value_degrees": 113.2}
{"angle": "C8-C9-C3", "value_degrees": 112.8}
{"angle": "C10-C9-C3", "value_degrees": 104.0}
{"angle": "C9-C10-C1", "value_degrees": 102.9}

C1C[C@H]2CON[C@@H]2N1

{"bond": "C1-C2", "length_angstrom": 1.555}
{"bond": "C2-C3", "length_angstrom": 1.515}
{"bond": "C3-C4", "length_angstrom": 1.502}
{"bond": "C4-O5", "length_angstrom": 1.465}
{"bond": "O5-N6", "length_angstrom": 1.464}
{"bond": "N6-C7", "length_angstrom": 1.450}
{"bond": "C7-N8", "length_angstrom": 1.440}
{"bond": "N8-C1", "length_angstrom": 1.497}
{"bond": "C7-C3", "length_angstrom": 1.510}

{"angle": "C2-C1-N8", "value_degrees": 106.5}
{"angle": "C1-C2-C3", "value_degrees": 99.8}
{"angle": "C2-C3-C4", "value_degrees": 130.9}
{"angle": "C2-C3-C7", "value_degrees": 100.4}
{"angle": "C4-C3-C7", "value_degrees": 99.1}
{"angle": "C3-C4-O5", "value_degrees": 103.1}
{"angle": "C4-O5-N6", "value_degrees": 110.5}
{"angle": "O5-N6-C7", "value_degrees": 100.5}
{"angle": "N6-C7-N8", "value_degrees": 120.1}
{"angle": "N6-C7-C3", "value_degrees": 104.0}
{"angle": "N8-C7-C3", "value_degrees": 102.6}
{"angle": "C7-N8-C1", "value_degrees": 104.9}

C1C[C@H]2COO[C@]2(Oc2nnns2)C1

{"bond": "C1-C2", "length_angstrom": 1.565}
{"bond": "C2-C3", "length_angstrom": 1.519}
{"bond": "C3-C4", "length_angstrom": 1.506}
{"bond": "C4-O5", "length_angstrom": 1.449}
{"bond": "O5-O6", "length_angstrom": 1.512}
{"bond": "O6-C7", "length_angstrom": 1.371}
{"bond": "C7-O8", "length_angstrom": 1.454}
{"bond": "O8-C9", "length_angstrom": 1.329}
{"bond": "C9:N10", "length_angstrom": 1.307}
{"bond": "N10:N11", "length_angstrom": 1.354}
{"bond": "N11:N12", "length_angstrom": 1.277}
{"bond": "N12:S13", "length_angstrom": 1.685}
{"bond": "C7-C14", "length_angstrom": 1.513}
{"bond": "C14-C1", "length_angstrom": 1.561}
{"bond": "C7-C3", "length_angstrom": 1.505}
{"bond": "S13:C9", "length_angstrom": 1.714}

{"angle": "C2-C1-C14", "value_degrees": 107.6}
{"angle": "C1-C2-C3", "value_degrees": 101.9}
{"angle": "C2-C3-C4", "value_degrees": 130.0}
{"angle": "C2-C3-C7", "value_degrees": 102.5}
{"angle": "C4-C3-C7", "value_degrees": 98.7}
{"angle": "C3-C4-O5", "value_degrees": 102.6}
{"angle": "C4-O5-O6", "value_degrees": 107.5}
{"angle": "O5-O6-C7", "value_degrees": 103.8}
{"angle": "O6-C7-O8", "value_degrees": 110.4}
{"angle": "O6-C7-C14", "value_degrees": 121.2}
{"angle": "O6-C7-C3", "value_degrees": 105.7}
{"angle": "O8-C7-C14", "value_degrees": 108.4}
{"angle": "O8-C7-C3", "value_degrees": 106.3}
{"angle": "C14-C7-C3", "value_degrees": 103.7}

C1C[C@H]2CS[C@H](C[C@H]3C[C@H]4CCSC[C@H]4CN3)C[C@H]2C1

{"bond": "C1-C2", "length_angstrom": 1.543}
{"bond": "C2-C3", "length_angstrom": 1.531}
{"bond": "C3-C4", "length_angstrom": 1.523}
{"bond": "C4-S5", "length_angstrom": 1.806}
{"bond": "S5-C6", "length_angstrom": 1.817}
{"bond": "C6-C7", "length_angstrom": 1.524}
{"bond": "C7-C8", "length_angstrom": 1.526}
{"bond": "C8-C9", "length_angstrom": 1.534}
{"bond": "C9-C10", "length_angstrom": 1.523}
{"bond": "C10-C11", "length_angstrom": 1.529}
{"bond": "C11-C12", "length_angstrom": 1.520}
{"bond": "C12-S13", "length_angstrom": 1.820}
{"bond": "S13-C14", "length_angstrom": 1.813}
{"bond": "C14-C15", "length_angstrom": 1.521}
{"bond": "C15-C16", "length_angstrom": 1.536}
{"bond": "C16-N17", "length_angstrom": 1.455}
{"bond": "C6-C18", "length_angstrom": 1.524}
{"bond": "C18-C19", "length_angstrom": 1.525}
{"bond": "C19-C20", "length_angstrom": 1.538}
{"bond": "C20-C1", "length_angstrom": 1.546}
{"bond": "C19-C3", "length_angstrom": 1.535}
{"bond": "N17-C8", "length_angstrom": 1.474}
{"bond": "C15-C10", "length_angstrom": 1.549}

{"angle": "C2-C1-C20", "value_degrees": 105.7}
{"angle": "C1-C2-C3", "value_degrees": 104.8}
{"angle": "C2-C3-C4", "value_degrees": 110.7}
{"angle": "C2-C3-C19", "value_degrees": 101.9}
{"angle": "C4-C3-C19", "value_degrees": 112.5}
{"angle": "C3-C4-S5", "value_degrees": 113.1}
{"angle": "C4-S5-C6", "value_degrees": 97.5}
{"angle": "S5-C6-C7", "value_degrees": 109.1}
{"angle": "S5-C6-C18", "value_degrees": 110.7}
{"angle": "C7-C6-C18", "value_degrees": 110.7}
{"angle": "C6-C7-C8", "value_degrees": 115.5}
{"angle": "C7-C8-C9", "value_degrees": 112.1}
{"angle": "C7-C8-N17", "value_degrees": 108.7}
{"angle": "C9-C8-N17", "value_degrees": 112.3}

C1C[C@H]2CS[C@H](C[C@H]3C[C@@H]4CCSC[C@H]4CN3)C[C@@H]2C1

{"bond": "C1-C2", "length_angstrom": 1.548}
{"bond": "C2-C3", "length_angstrom": 1.528}
{"bond": "C3-C4", "length_angstrom": 1.513}
{"bond": "C4-S5", "length_angstrom": 1.812}
{"bond": "S5-C6", "length_angstrom": 1.824}
{"bond": "C6-C7", "length_angstrom": 1.528}
{"bond": "C7-C8", "length_angstrom": 1.538}
{"bond": "C8-C9", "length_angstrom": 1.527}
{"bond": "C9-C10", "length_angstrom": 1.526}
{"bond": "C10-C11", "length_angstrom": 1.525}
{"bond": "C11-C12", "length_angstrom": 1.521}
{"bond": "C12-S13", "length_angstrom": 1.806}
{"bond": "S13-C14", "length_angstrom": 1.806}
{"bond": "C14-C15", "length_angstrom": 1.522}
{"bond": "C15-C16", "length_angstrom": 1.524}
{"bond": "C16-N17", "length_angstrom": 1.457}
{"bond": "C6-C18", "length_angstrom": 1.529}
{"bond": "C18-C19", "length_angstrom": 1.516}
{"bond": "C19-C20", "length_angstrom": 1.526}
{"bond": "C20-C1", "length_angstrom": 1.547}
{"bond": "C19-C3", "length_angstrom": 1.526}
{"bond": "N17-C8", "length_angstrom": 1.463}
{"bond": "C15-C10", "length_angstrom": 1.530}

{"angle": "C2-C1-C20", "value_degrees": 105.8}
{"angle": "C1-C2-C3", "value_degrees": 104.5}
{"angle": "C2-C3-C4", "value_degrees": 116.2}
{"angle": "C2-C3-C19", "value_degrees": 102.5}
{"angle": "C4-C3-C19", "value_degrees": 112.3}
{"angle": "C3-C4-S5", "value_degrees": 111.2}
{"angle": "C4-S5-C6", "value_degrees": 100.0}
{"angle": "S5-C6-C7", "value_degrees": 109.5}
{"angle": "S5-C6-C18", "value_degrees": 111.1}
{"angle": "C7-C6-C18", "value_degrees": 111.2}
{"angle": "C6-C7-C8", "value_degrees": 115.6}
{"angle": "C7-C8-C9", "value_degrees": 111.3}
{"angle": "C7-C8-N17", "value_degrees": 116.3}
{"angle": "C9-C8-N17", "value_degrees": 107.7}

C1C[C@H]2CS[C@H](CN[C@@H]3CCSC[C@H]4SCC[C@@H]34)C[C@@H]2C1

{"bond": "C1-C2", "length_angstrom": 1.547}
{"bond": "C2-C3", "length_angstrom": 1.528}
{"bond": "C3-C4", "length_angstrom": 1.514}
{"bond": "C4-S5", "length_angstrom": 1.813}
{"bond": "S5-C6", "length_angstrom": 1.817}
{"bond": "C6-C7", "length_angstrom": 1.526}
{"bond": "C7-N8", "length_angstrom": 1.459}
{"bond": "N8-C9", "length_angstrom": 1.467}
{"bond": "C9-C10", "length_angstrom": 1.538}
{"bond": "C10-C11", "length_angstrom": 1.522}
{"bond": "C11-S12", "length_angstrom": 1.806}
{"bond": "S12-C13", "length_angstrom": 1.806}
{"bond": "C13-C14", "length_angstrom": 1.521}
{"bond": "C14-S15", "length_angstrom": 1.835}
{"bond": "S15-C16", "length_angstrom": 1.822}
{"bond": "C16-C17", "length_angstrom": 1.522}
{"bond": "C17-C18", "length_angstrom": 1.529}
{"bond": "C6-C19", "length_angstrom": 1.525}
{"bond": "C19-C20", "length_angstrom": 1.516}
{"bond": "C20-C21", "length_angstrom": 1.526}
{"bond": "C21-C1", "length_angstrom": 1.548}
{"bond": "C20-C3", "length_angstrom": 1.527}
{"bond": "C18-C9", "length_angstrom": 1.546}
{"bond": "C18-C14", "length_angstrom": 1.537}

{"angle": "C2-C1-C21", "value_degrees": 105.9}
{"angle": "C1-C2-C3", "value_degrees": 104.4}
{"angle": "C2-C3-C4", "value_degrees": 116.1}
{"angle": "C2-C3-C20", "value_degrees": 102.4}
{"angle": "C4-C3-C20", "value_degrees": 112.6}
{"angle": "C3-C4-S5", "value_degrees": 111.6}
{"angle": "C4-S5-C6", "value_degrees": 99.1}
{"angle": "S5-C6-C7", "value_degrees": 107.7}
{"angle": "S5-C6-C19", "value_degrees": 112.1}
{"angle": "C7-C6-C19", "value_degrees": 112.2}
{"angle": "C6-C7-N8", "value_degrees": 110.2}
{"angle": "C7-N8-C9", "value_degrees": 113.5}
{"angle": "N8-C9-C10", "value_degrees": 110.2}
{"angle": "N8-C9-C18", "value_degrees": 111.3}